## Computed electron affinities of radicals (isolated molecules, 298.15 K, ±2 kJ/mol)

radical	anion	electron affinity (kJ/mol)
CSC1C=C([CH]C(C)=O)C1	CSC1C=C([CH-]C(C)=O)C1	204
[CH2]C(=O)CC1=CC(SC)C1	[CH2-]C(=O)CC1=CC(SC)C1	215